Electron affinities of radicals (calculated, gas phase, 298.15 K, from a machine-learned potential, ±0.5 kcal/mol)

radical	anion	electron affinity (kcal/mol)
CCOC(=O)[CH]C(=O)OC	CCOC(=O)[CH-]C(=O)OC	62.6